# Computed electron affinities of radicals (gas phase, 298.15 K, ±1.8 kJ/mol)

radical: anion, electron affinity (kJ/mol)
[NH]S(=O)(=O)CF: [NH-]S(=O)(=O)CF, 351.2
NS(=O)(=O)[CH]F: NS(=O)(=O)[CH-]F, 200.3
[O]P(=O)(O)OCCC1CC1: O=P([O-])(O)OCCC1CC1, 420.5